Computed enthalpies of isomers (gas phase, 298.15 K)

**C14H18N3OP (±3 kJ/mol)**

| isomer | ΔH relative to the lowest isomer listed (kJ/mol) |
| --- | --- |
| Cc1c([P@](C)CNN)c(/C=N/O)cc2ccccc12 | 237 |
| Cc1c(P(C)C)cnnc1[C@H](CO)c1cccnc1 | 87 |
| CP(C)[C@H]1CC[C@@H](/N=C/c2ccc3nc[nH]c3c2)O1 | 0 |

**C7H11F3O2 (±0.9 kJ/mol)**

| isomer | ΔH relative to the lowest isomer listed (kJ/mol) |
| --- | --- |
| O[C@H]1CCOC[C@@H](C(F)(F)F)C1 | 3 |
| O[C@H]1CCOC[C@H](C(F)(F)F)C1 | 0 |